## Computed conformers (isolated molecules, atoms numbered as in the SMILES, hydrogens last, from a machine-learned potential, ±0.1 kcal/mol)

### C=CCCO/C=C/P(C)C

conformer,shape,energy above the lowest (kcal/mol)
1,C1-C2-C3-C4 -115°; C2-C3-C4-O5 -176°; C3-C4-O5-C6 -180°; C4-O5-C6-C7 0°; C6-C7-P8-C9 130°,0.00
2,C1-C2-C3-C4 1°; C2-C3-C4-O5 179°; C3-C4-O5-C6 -179°; C4-O5-C6-C7 -1°; C6-C7-P8-C9 130°,0.47
3,C1-C2-C3-C4 -121°; C2-C3-C4-O5 -64°; C3-C4-O5-C6 180°; C4-O5-C6-C7 0°; C6-C7-P8-C9 -53°,3.34
4,C1-C2-C3-C4 -117°; C2-C3-C4-O5 -177°; C3-C4-O5-C6 -179°; C4-O5-C6-C7 -1°; C6-C7-P8-C9 -52°,3.39
5,C1-C2-C3-C4 -121°; C2-C3-C4-O5 66°; C3-C4-O5-C6 -179°; C4-O5-C6-C7 0°; C6-C7-P8-C9 -48°,3.73

### C=CCCO/C=C\P(C)C

conformer,shape,energy above the lowest (kcal/mol)
1,C1-C2-C3-C4 -122°; C2-C3-C4-O5 -63°; C3-C4-O5-C6 179°; C4-O5-C6-C7 -161°; C6-C7-P8-C9 -71°,0.00
2,C1-C2-C3-C4 -120°; C2-C3-C4-O5 -64°; C3-C4-O5-C6 172°; C4-O5-C6-C7 165°; C6-C7-P8-C9 65°,0.03
3,C1-C2-C3-C4 -118°; C2-C3-C4-O5 62°; C3-C4-O5-C6 77°; C4-O5-C6-C7 -172°; C6-C7-P8-C9 165°,0.17
4,C1-C2-C3-C4 115°; C2-C3-C4-O5 176°; C3-C4-O5-C6 174°; C4-O5-C6-C7 163°; C6-C7-P8-C9 67°,0.24
5,C1-C2-C3-C4 116°; C2-C3-C4-O5 177°; C3-C4-O5-C6 -175°; C4-O5-C6-C7 -164°; C6-C7-P8-C9 -67°,0.27

### CNc1cc(CC(=O)c2cccc(F)c2)c2ncoc2c1

conformer,shape,energy above the lowest (kcal/mol)
1,C1-N2-C3-C4 165°; C4-C5-C6-C7 -59°; C5-C6-C7-O8 101°; C6-C7-C9-C10 -3°,0.00
2,C1-N2-C3-C4 -166°; C4-C5-C6-C7 -61°; C5-C6-C7-O8 99°; C6-C7-C9-C10 -3°,0.12
3,C1-N2-C3-C4 -17°; C4-C5-C6-C7 61°; C5-C6-C7-O8 -100°; C6-C7-C9-C10 4°,0.55
4,C1-N2-C3-C4 -16°; C4-C5-C6-C7 -60°; C5-C6-C7-O8 99°; C6-C7-C9-C10 -3°,0.63
5,C1-N2-C3-C4 -18°; C4-C5-C6-C7 59°; C5-C6-C7-O8 -102°; C6-C7-C9-C10 -176°,0.69

### C#C[C@]12CCCC[C@H]1OCN[C@]2(CC=O)/N=N/c1cnon1

conformer,shape,energy above the lowest (kcal/mol)
1,N11-C12-C13-C14 28°; C12-C13-C14-O15 -111°; N11-C12-N16-N17 31°; N16-N17-C18-C19 172°; C2 on C3 axial; C12 on C3 equatorial; O9 on C8 axial; C2 on C3 equatorial; C4 on C3 axial; C7 on C8 equatorial; C13 on C12 equatorial; N16 on C12 axial,0.00
2,N11-C12-C13-C14 -62°; C12-C13-C14-O15 25°; N11-C12-N16-N17 127°; N16-N17-C18-C19 -152°; hydrogen bond N11-H···O15 2.14 Å,0.62
3,N11-C12-C13-C14 47°; C12-C13-C14-O15 -15°; N11-C12-N16-N17 120°; N16-N17-C18-C19 -3°; hydrogen bond N11-H···O15 2.02 Å,1.24
4,N11-C12-C13-C14 52°; C12-C13-C14-O15 136°; N11-C12-N16-N17 34°; N16-N17-C18-C19 0°,1.42
5,N11-C12-C13-C14 -58°; C12-C13-C14-O15 12°; N11-C12-N16-N17 9°; N16-N17-C18-C19 150°; hydrogen bond N11-H···O15 2.18 Å,2.94

### CSCC(=O)/C=C(/O)CC(C)=O

conformer,shape,energy above the lowest (kcal/mol)
1,C1-S2-C3-C4 64°; S2-C3-C4-O5 -104°; C3-C4-C6-C7 175°; C6-C7-O8-H19 165°; C6-C7-C9-C10 -146°; hydrogen bond O8-H···O12 1.76 Å,0.00
2,C1-S2-C3-C4 64°; S2-C3-C4-O5 -103°; C3-C4-C6-C7 -178°; C6-C7-O8-H19 -165°; C6-C7-C9-C10 145°; hydrogen bond O8-H···O12 1.76 Å,0.10
3,C1-S2-C3-C4 65°; S2-C3-C4-O5 -103°; C3-C4-C6-C7 -179°; C6-C7-O8-H19 -177°; C6-C7-C9-C10 171°; hydrogen bond O8-H···O12 1.71 Å,0.15
4,C1-S2-C3-C4 55°; S2-C3-C4-O5 -115°; C3-C4-C6-C7 -174°; C6-C7-O8-H19 -2°; C6-C7-C9-C10 66°,0.87

### COC(=O)Cc1ccc(C(F)(F)F)cc1

conformer,shape,energy above the lowest (kcal/mol)
1,C1-O2-C3-O4 -2°; O2-C3-C5-C6 -89°; C3-C5-C6-C7 106°; C8-C9-C10-F11 101°,0.00
2,C1-O2-C3-O4 -2°; O2-C3-C5-C6 -87°; C3-C5-C6-C7 -79°; C8-C9-C10-F11 -31°,0.03
3,C1-O2-C3-O4 0°; O2-C3-C5-C6 -180°; C3-C5-C6-C7 90°; C8-C9-C10-F11 -31°,0.55
4,C1-O2-C3-O4 180°; O2-C3-C5-C6 -80°; C3-C5-C6-C7 -42°; C8-C9-C10-F11 -93°,7.57